## Bond dissociation enthalpies, calculated (isolated molecules, 298.15 K, some bonds left out, from a machine-learned potential, ±0.5 kcal/mol)

### CSCOC(=O)C(O)C(F)(F)F

{"bond": "C-S", "radicals_formed": "C[S] + [CH2]OC(=O)C(O)C(F)(F)F", "bond_dissociation_enthalpy_kcal_per_mol": 73.7}
{"bond": "C-S", "radicals_formed": "[CH3] (methyl radical) + O=C(OC[S])C(O)C(F)(F)F", "bond_dissociation_enthalpy_kcal_per_mol": 74.8}
{"bond": "C-C", "radicals_formed": "CSCOC(=O)[CH]O + F[C](F)F", "bond_dissociation_enthalpy_kcal_per_mol": 81.1}
{"bond": "C-O", "radicals_formed": "[CH2]SC + [O]C(=O)C(O)C(F)(F)F", "bond_dissociation_enthalpy_kcal_per_mol": 86.0}
{"bond": "C-C", "radicals_formed": "CSCO[C]=O + O[CH]C(F)(F)F", "bond_dissociation_enthalpy_kcal_per_mol": 87.7}
{"bond": "C-H", "radicals_formed": "CSCOC(=O)[C](O)C(F)(F)F + [H] (hydrogen atom)", "bond_dissociation_enthalpy_kcal_per_mol": 91.6}
{"bond": "C-O", "radicals_formed": "CSCOC(=O)[CH]C(F)(F)F + [OH] (hydroxyl radical)", "bond_dissociation_enthalpy_kcal_per_mol": 94.8}
{"bond": "C-H", "radicals_formed": "CS[CH]OC(=O)C(O)C(F)(F)F + [H] (hydrogen atom)", "bond_dissociation_enthalpy_kcal_per_mol": 95.5}
{"bond": "C-H", "radicals_formed": "[CH2]SCOC(=O)C(O)C(F)(F)F + [H] (hydrogen atom)", "bond_dissociation_enthalpy_kcal_per_mol": 95.8}
{"bond": "C-O", "radicals_formed": "CSC[O] + O=[C]C(O)C(F)(F)F", "bond_dissociation_enthalpy_kcal_per_mol": 100.2}
{"bond": "O-H", "radicals_formed": "CSCOC(=O)C([O])C(F)(F)F + [H] (hydrogen atom)", "bond_dissociation_enthalpy_kcal_per_mol": 113.4}
{"bond": "C-F", "radicals_formed": "CSCOC(=O)C(O)[C](F)F + [F] (fluorine atom)", "bond_dissociation_enthalpy_kcal_per_mol": 126.4}

### CSCOC(=O)C(O)C(N)=O

{"bond": "C-C", "radicals_formed": "CSCOC(=O)[CH]O + N[C]=O", "bond_dissociation_enthalpy_kcal_per_mol": 73.9}
{"bond": "C-S", "radicals_formed": "C[S] + [CH2]OC(=O)C(O)C(N)=O", "bond_dissociation_enthalpy_kcal_per_mol": 74.8}
{"bond": "C-S", "radicals_formed": "[CH3] (methyl radical) + NC(=O)C(O)C(=O)OC[S]", "bond_dissociation_enthalpy_kcal_per_mol": 75.1}
{"bond": "C-C", "radicals_formed": "CSCO[C]=O + NC(=O)[CH]O", "bond_dissociation_enthalpy_kcal_per_mol": 79.3}
{"bond": "C-H", "radicals_formed": "CSCOC(=O)[C](O)C(N)=O + [H] (hydrogen atom)", "bond_dissociation_enthalpy_kcal_per_mol": 79.7}
{"bond": "C-O", "radicals_formed": "[CH2]SC + NC(=O)C(O)C([O])=O", "bond_dissociation_enthalpy_kcal_per_mol": 84.3}
{"bond": "C-O", "radicals_formed": "CSCOC(=O)[CH]C(N)=O + [OH] (hydroxyl radical)", "bond_dissociation_enthalpy_kcal_per_mol": 88.7}
{"bond": "C-H", "radicals_formed": "CS[CH]OC(=O)C(O)C(N)=O + [H] (hydrogen atom)", "bond_dissociation_enthalpy_kcal_per_mol": 95.7}
{"bond": "C-H", "radicals_formed": "[CH2]SCOC(=O)C(O)C(N)=O + [H] (hydrogen atom)", "bond_dissociation_enthalpy_kcal_per_mol": 96.2}
{"bond": "C-O", "radicals_formed": "CSC[O] + NC(=O)C(O)[C]=O", "bond_dissociation_enthalpy_kcal_per_mol": 98.9}
{"bond": "C-N", "radicals_formed": "CSCOC(=O)C(O)[C]=O + [NH2] (amino radical)", "bond_dissociation_enthalpy_kcal_per_mol": 104.4}
{"bond": "O-H", "radicals_formed": "CSCOC(=O)C([O])C(N)=O + [H] (hydrogen atom)", "bond_dissociation_enthalpy_kcal_per_mol": 111.0}
{"bond": "N-H", "radicals_formed": "CSCOC(=O)C(O)C([NH])=O + [H] (hydrogen atom)", "bond_dissociation_enthalpy_kcal_per_mol": 117.6}

### CSCOC(=O)C(O)C1CC1

{"bond": "C-S", "radicals_formed": "C[S] + [CH2]OC(=O)C(O)C1CC1", "bond_dissociation_enthalpy_kcal_per_mol": 72.1}
{"bond": "C-S", "radicals_formed": "[CH3] (methyl radical) + O=C(OC[S])C(O)C1CC1", "bond_dissociation_enthalpy_kcal_per_mol": 73.3}
{"bond": "C-H", "radicals_formed": "CSCOC(=O)[C](O)C1CC1 + [H] (hydrogen atom)", "bond_dissociation_enthalpy_kcal_per_mol": 82.3}
{"bond": "C-C", "radicals_formed": "CSCOC(=O)[CH]O + [CH]1CC1", "bond_dissociation_enthalpy_kcal_per_mol": 84.7}
{"bond": "C-O", "radicals_formed": "CSCOC(=O)[CH]C1CC1 + [OH] (hydroxyl radical)", "bond_dissociation_enthalpy_kcal_per_mol": 86.9}
{"bond": "C-C", "radicals_formed": "CSCO[C]=O + O[CH]C1CC1", "bond_dissociation_enthalpy_kcal_per_mol": 88.7}
{"bond": "C-H", "radicals_formed": "[CH2]SCOC(=O)C(O)C1CC1 + [H] (hydrogen atom)", "bond_dissociation_enthalpy_kcal_per_mol": 94.2}
{"bond": "C-H", "radicals_formed": "CS[CH]OC(=O)C(O)C1CC1 + [H] (hydrogen atom)", "bond_dissociation_enthalpy_kcal_per_mol": 94.4}
{"bond": "C-O", "radicals_formed": "CSC[O] + O=[C]C(O)C1CC1", "bond_dissociation_enthalpy_kcal_per_mol": 98.6}
{"bond": "C-H", "radicals_formed": "CSCOC(=O)C(O)[C]1CC1 + [H] (hydrogen atom)", "bond_dissociation_enthalpy_kcal_per_mol": 108.4}
{"bond": "C-H", "radicals_formed": "CSCOC(=O)C(O)C1[CH]C1 + [H] (hydrogen atom)", "bond_dissociation_enthalpy_kcal_per_mol": 109.2}
{"bond": "O-H", "radicals_formed": "CSCOC(=O)C([O])C1CC1 + [H] (hydrogen atom)", "bond_dissociation_enthalpy_kcal_per_mol": 109.8}

### CSCOC(=O)C(O)Cc1ccccc1

{"bond": "C-C", "radicals_formed": "CSCOC(=O)[CH]O + [CH2]c1ccccc1 (benzyl radical)", "bond_dissociation_enthalpy_kcal_per_mol": 64.9}
{"bond": "C-S", "radicals_formed": "C[S] + [CH2]OC(=O)C(O)Cc1ccccc1", "bond_dissociation_enthalpy_kcal_per_mol": 72.7}
{"bond": "C-S", "radicals_formed": "[CH3] (methyl radical) + O=C(OC[S])C(O)Cc1ccccc1", "bond_dissociation_enthalpy_kcal_per_mol": 74.7}
{"bond": "C-H", "radicals_formed": "CSCOC(=O)[C](O)Cc1ccccc1 + [H] (hydrogen atom)", "bond_dissociation_enthalpy_kcal_per_mol": 82.4}
{"bond": "C-O", "radicals_formed": "[CH2]SC + [O]C(=O)C(O)Cc1ccccc1", "bond_dissociation_enthalpy_kcal_per_mol": 83.3}
{"bond": "C-H", "radicals_formed": "CSCOC(=O)C(O)[CH]c1ccccc1 + [H] (hydrogen atom)", "bond_dissociation_enthalpy_kcal_per_mol": 90.0}
{"bond": "C-C", "radicals_formed": "CSCO[C]=O + O[CH]Cc1ccccc1", "bond_dissociation_enthalpy_kcal_per_mol": 90.6}
{"bond": "C-O", "radicals_formed": "CSCOC(=O)[CH]Cc1ccccc1 + [OH] (hydroxyl radical)", "bond_dissociation_enthalpy_kcal_per_mol": 91.6}
{"bond": "C-H", "radicals_formed": "CS[CH]OC(=O)C(O)Cc1ccccc1 + [H] (hydrogen atom)", "bond_dissociation_enthalpy_kcal_per_mol": 94.6}
{"bond": "C-H", "radicals_formed": "[CH2]SCOC(=O)C(O)Cc1ccccc1 + [H] (hydrogen atom)", "bond_dissociation_enthalpy_kcal_per_mol": 95.4}
{"bond": "C-O", "radicals_formed": "CSC[O] + O=[C]C(O)Cc1ccccc1", "bond_dissociation_enthalpy_kcal_per_mol": 99.3}
{"bond": "C-C", "radicals_formed": "[CH2]C(O)C(=O)OCSC + [c]1ccccc1 (phenyl radical)", "bond_dissociation_enthalpy_kcal_per_mol": 105.5}
{"bond": "O-H", "radicals_formed": "CSCOC(=O)C([O])Cc1ccccc1 + [H] (hydrogen atom)", "bond_dissociation_enthalpy_kcal_per_mol": 108.6}
{"bond": "C-H", "radicals_formed": "CSCOC(=O)C(O)Cc1c[c]ccc1 + [H] (hydrogen atom)", "bond_dissociation_enthalpy_kcal_per_mol": 112.7}
{"bond": "C-H", "radicals_formed": "CSCOC(=O)C(O)Cc1[c]cccc1 + [H] (hydrogen atom)", "bond_dissociation_enthalpy_kcal_per_mol": 112.8}
{"bond": "C-H", "radicals_formed": "CSCOC(=O)C(O)Cc1cc[c]cc1 + [H] (hydrogen atom)", "bond_dissociation_enthalpy_kcal_per_mol": 112.9}

### CSCOC(=O)C(O)Cl

{"bond": "C-Cl", "radicals_formed": "CSCOC(=O)[CH]O + [Cl] (chlorine atom)", "bond_dissociation_enthalpy_kcal_per_mol": 69.2}
{"bond": "C-S", "radicals_formed": "C[S] + [CH2]OC(=O)C(O)Cl", "bond_dissociation_enthalpy_kcal_per_mol": 72.7}
{"bond": "C-S", "radicals_formed": "[CH3] (methyl radical) + O=C(OC[S])C(O)Cl", "bond_dissociation_enthalpy_kcal_per_mol": 74.0}
{"bond": "C-C", "radicals_formed": "CSCO[C]=O + O[CH]Cl", "bond_dissociation_enthalpy_kcal_per_mol": 87.5}
{"bond": "C-H", "radicals_formed": "CSCOC(=O)[C](O)Cl + [H] (hydrogen atom)", "bond_dissociation_enthalpy_kcal_per_mol": 89.5}
{"bond": "C-O", "radicals_formed": "CSCOC(=O)[CH]Cl + [OH] (hydroxyl radical)", "bond_dissociation_enthalpy_kcal_per_mol": 90.6}
{"bond": "C-H", "radicals_formed": "CS[CH]OC(=O)C(O)Cl + [H] (hydrogen atom)", "bond_dissociation_enthalpy_kcal_per_mol": 94.7}
{"bond": "C-H", "radicals_formed": "[CH2]SCOC(=O)C(O)Cl + [H] (hydrogen atom)", "bond_dissociation_enthalpy_kcal_per_mol": 95.8}
{"bond": "C-O", "radicals_formed": "CSC[O] + O=[C]C(O)Cl", "bond_dissociation_enthalpy_kcal_per_mol": 99.4}
{"bond": "O-H", "radicals_formed": "CSCOC(=O)C([O])Cl + [H] (hydrogen atom)", "bond_dissociation_enthalpy_kcal_per_mol": 111.0}

### CSCOC(=O)C(O)N(C)C

{"bond": "C-N", "radicals_formed": "CSCOC(=O)[CH]O + C[N]C", "bond_dissociation_enthalpy_kcal_per_mol": 67.9}
{"bond": "C-S", "radicals_formed": "C[S] + [CH2]OC(=O)C(O)N(C)C", "bond_dissociation_enthalpy_kcal_per_mol": 72.1}
{"bond": "C-S", "radicals_formed": "[CH3] (methyl radical) + CN(C)C(O)C(=O)OC[S]", "bond_dissociation_enthalpy_kcal_per_mol": 75.0}
{"bond": "C-N", "radicals_formed": "C[N]C(O)C(=O)OCSC + [CH3] (methyl radical)", "bond_dissociation_enthalpy_kcal_per_mol": 80.9}
{"bond": "C-O", "radicals_formed": "CSCOC(=O)[CH]N(C)C + [OH] (hydroxyl radical)", "bond_dissociation_enthalpy_kcal_per_mol": 81.2}
{"bond": "C-H", "radicals_formed": "CSCOC(=O)[C](O)N(C)C + [H] (hydrogen atom)", "bond_dissociation_enthalpy_kcal_per_mol": 81.7}
{"bond": "C-C", "radicals_formed": "CSCO[C]=O + CN(C)[CH]O", "bond_dissociation_enthalpy_kcal_per_mol": 86.8}
{"bond": "C-H", "radicals_formed": "CS[CH]OC(=O)C(O)N(C)C + [H] (hydrogen atom)", "bond_dissociation_enthalpy_kcal_per_mol": 94.1}
{"bond": "C-H", "radicals_formed": "[CH2]N(C)C(O)C(=O)OCSC + [H] (hydrogen atom)", "bond_dissociation_enthalpy_kcal_per_mol": 94.3}
{"bond": "C-H", "radicals_formed": "[CH2]SCOC(=O)C(O)N(C)C + [H] (hydrogen atom)", "bond_dissociation_enthalpy_kcal_per_mol": 95.6}
{"bond": "C-O", "radicals_formed": "CSC[O] + CN(C)C(O)[C]=O", "bond_dissociation_enthalpy_kcal_per_mol": 97.7}
{"bond": "O-H", "radicals_formed": "CSCOC(=O)C([O])N(C)C + [H] (hydrogen atom)", "bond_dissociation_enthalpy_kcal_per_mol": 108.9}

### CSCOC(=O)C(O)O

{"bond": "C-S", "radicals_formed": "C[S] + [CH2]OC(=O)C(O)O", "bond_dissociation_enthalpy_kcal_per_mol": 72.6}
{"bond": "C-S", "radicals_formed": "[CH3] (methyl radical) + O=C(OC[S])C(O)O", "bond_dissociation_enthalpy_kcal_per_mol": 74.0}
{"bond": "C-H", "radicals_formed": "CSCOC(=O)[C](O)O + [H] (hydrogen atom)", "bond_dissociation_enthalpy_kcal_per_mol": 83.7}
{"bond": "C-O", "radicals_formed": "CSCOC(=O)[CH]O + [OH] (hydroxyl radical)", "bond_dissociation_enthalpy_kcal_per_mol": 84.7}
{"bond": "C-C", "radicals_formed": "CSCO[C]=O + O[CH]O", "bond_dissociation_enthalpy_kcal_per_mol": 90.3}
{"bond": "C-H", "radicals_formed": "CS[CH]OC(=O)C(O)O + [H] (hydrogen atom)", "bond_dissociation_enthalpy_kcal_per_mol": 94.9}
{"bond": "C-H", "radicals_formed": "[CH2]SCOC(=O)C(O)O + [H] (hydrogen atom)", "bond_dissociation_enthalpy_kcal_per_mol": 95.6}
{"bond": "C-O", "radicals_formed": "CSC[O] + O=[C]C(O)O", "bond_dissociation_enthalpy_kcal_per_mol": 98.5}
{"bond": "O-H", "radicals_formed": "CSCOC(=O)C([O])O + [H] (hydrogen atom)", "bond_dissociation_enthalpy_kcal_per_mol": 106.9}